Bond dissociation enthalpies, calculated (isolated molecules, 298.15 K, from a machine-learned potential, ±0.02 eV):

**C=CC1CCC(NC(C)=O)C1**

bond,radicals formed,bond dissociation enthalpy (eV)
C-C,vinyl radical ([CH]=C) + CC(=O)NC1C[CH]CC1,4.206
C-N,C=CC1C[CH]CC1 + CC([NH])=O,4.033
C-N,C=CC1CCC([NH])C1 + acetyl radical (C[C]=O),4.153
C-C,C=CC1CCC(N[C]=O)C1 + methyl radical ([CH3]),3.820
C-H,[CH]=CC1CCC(NC(C)=O)C1 + hydrogen atom ([H]),4.823
C-H,C=[C]C1CCC(NC(C)=O)C1 + hydrogen atom ([H]),4.669
C-H,C=C[C]1CCC(NC(C)=O)C1 + hydrogen atom ([H]),3.512
C-H,C=CC1[CH]CC(NC(C)=O)C1 + hydrogen atom ([H]),4.196
C-H,C=CC1C[CH]C(NC(C)=O)C1 + hydrogen atom ([H]),4.186
C-H,C=CC1CC[C](NC(C)=O)C1 + hydrogen atom ([H]),3.982
N-H,C=CC1CCC([N]C(C)=O)C1 + hydrogen atom ([H]),4.606
C-H,[CH2]C(=O)NC1CCC(C=C)C1 + hydrogen atom ([H]),4.267
C-H,C=CC1[CH]C(NC(C)=O)CC1 + hydrogen atom ([H]),4.204

**C=CC1CCC(S)C1**

bond,radicals formed,bond dissociation enthalpy (eV)
C-C,vinyl radical ([CH]=C) + SC1C[CH]CC1,4.214
C-S,C=CC1C[CH]CC1 + sulfanyl radical ([SH]),3.098
C-H,[CH]=CC1CCC(S)C1 + hydrogen atom ([H]),4.820
C-H,C=[C]C1CCC(S)C1 + hydrogen atom ([H]),4.687
C-H,C=C[C]1CCC(S)C1 + hydrogen atom ([H]),3.530
C-H,C=CC1[CH]CC(S)C1 + hydrogen atom ([H]),4.189
C-H,C=CC1C[CH]C(S)C1 + hydrogen atom ([H]),4.157
C-H,C=CC1CC[C](S)C1 + hydrogen atom ([H]),3.928
S-H,C=CC1CCC([S])C1 + hydrogen atom ([H]),3.787
C-H,C=CC1[CH]C(S)CC1 + hydrogen atom ([H]),4.175

**C=CC1CCC(SC)C1**

bond,radicals formed,bond dissociation enthalpy (eV)
C-C,vinyl radical ([CH]=C) + CSC1C[CH]CC1,4.227
C-S,C=CC1C[CH]CC1 + C[S],3.029
C-S,C=CC1CCC([S])C1 + methyl radical ([CH3]),3.208
C-H,[CH]=CC1CCC(SC)C1 + hydrogen atom ([H]),4.821
C-H,C=[C]C1CCC(SC)C1 + hydrogen atom ([H]),4.671
C-H,C=C[C]1CCC(SC)C1 + hydrogen atom ([H]),3.530
C-H,C=CC1[CH]CC(SC)C1 + hydrogen atom ([H]),4.200
C-H,C=CC1C[CH]C(SC)C1 + hydrogen atom ([H]),4.167
C-H,C=CC1CC[C](SC)C1 + hydrogen atom ([H]),3.909
C-H,[CH2]SC1CCC(C=C)C1 + hydrogen atom ([H]),4.054
C-H,C=CC1[CH]C(SC)CC1 + hydrogen atom ([H]),4.198